**Molecules in contact (computed, gas phase, best geometry found, against the relaxed molecules far apart, ±0.4 kJ/mol)**

pair                                               interaction energy (kJ/mol)
C=C (ethylene) with C#C (acetylene)                -6.1
NC(N)=[NH2+] (guanidinium) with [H][H] (hydrogen)  -8.7
C[S@@](=O)[P@@H]CF with Cc1ccccc1 (toluene)        -21.7
CC([SiH3])=C=O with OC=O                           -33.5
O=CC(F)(F)F with O=c1cccc[nH]1 (2-pyridone)        -39.7
N=C=NCCN with Oc1ccccc1 (phenol)                   -40.4

10
C=C and C#C, interaction energy -6.1 kJ/mol
C 1.5236 -0.1571 1.0951
C 0.4061 -0.0295 1.8073
H 2.0963 -1.0734 1.1038
H 1.8980 0.6526 0.4845
H -0.1657 0.8876 1.7998
H 0.0323 -0.8381 2.4191
C -1.7756 0.2838 -2.6616
C -1.1206 -0.0078 -1.6950
H -2.3528 0.5410 -3.5144
H -0.5417 -0.2593 -0.8386

12
NC(N)=[NH2+] and [H][H], interaction energy -8.7 kJ/mol
N -0.3981 0.0849 1.0733
C 0.5831 -0.0085 0.1859
N 1.8463 -0.0255 0.5913
N 0.2993 -0.0826 -1.1075
H -1.3555 0.1439 0.7770
H -0.2089 0.0760 2.0586
H 2.5985 -0.1602 -0.0588
H 2.0812 0.0842 1.5605
H 1.0267 -0.0846 -1.7985
H -0.6529 -0.1191 -1.4240
H -2.9262 -0.3253 -0.9010
H -2.8935 0.4168 -0.9570